Computed tautomeric equilibria (gas phase, 298.15 K, from a machine-learned potential, ±1.5 kJ/mol)

| tautomer A | tautomer B | ΔH (A to B) (kJ/mol) | ΔG (A to B) (kJ/mol) | B at equilibrium (%) |
| --- | --- | --- | --- | --- |
| O=C(Cl)CCl | OC(Cl)=CCl | 66 | 67 | <1 |
| O=C(NO)N[N+](=O)[O-] | O=NC(O)N[N+](=O)[O-] | 116 | 117 | <1 |
| O=C(NO)N[N+](=O)[O-] | O=[N+]([O-])NC(O)=NO | 35 | 34 | <1 |
| O=C(NO)N[N+](=O)[O-] | O=[N+]([O-])N=C(O)NO | 26 | 28 | <1 |
| NC(=O)CCCF | NC(O)=CCCF | 94 | 97 | <1 |
| NC(=O)CCCF | N=C(O)CCCF | 51 | 53 | <1 |
| NC(=O)CCOC=O | N=C(O)CCOC=O | 49 | 52 | <1 |
| NC(=O)CCOC=O | NC(O)=CCOC=O | 85 | 91 | <1 |